Isomers (calculated, isolated molecules, 298.15 K, machine-learned potential, ±0.011 eV)

**C11H12O3**

isomer,relative enthalpy (eV)
COC(=O)/C=C/[C@@H]1C[C@H]1c1ccco1,0.000
COC(=O)/C=C/[C@@H]1C[C@@H]1c1ccco1,0.042
COC(=O)/C=C\[C@@H]1C[C@H]1c1ccco1,0.081
COC(=O)/C=C\[C@@H]1C[C@@H]1c1ccco1,0.086

**C7H13BO7S**

isomer,relative enthalpy (eV)
C[C@@]1(S(C)(=O)=O)CC[C@H]1OC(=O)OB(O)O,0.000
C[C@@]1(S(C)(=O)=O)CC[C@@H]1OC(=O)OB(O)O,0.058

**C15H28N2**

isomer,relative enthalpy (eV)
CN(C1CCCC1)[C@@H]1CCC[C@@H]2CNCC[C@H]21,0.000
CN(C1CCCC1)[C@@H]1CCC[C@@H]2CNCC[C@@H]21,0.174
CN(C1CCCC1)[C@@H]1CCC[C@H]2CNCC[C@H]21,0.207
CN(C1CCCC1)[C@@H]1CCC[C@H]2CNCC[C@@H]21,0.296

**C4H5F2NO2**

isomer,relative enthalpy (eV)
NC(=O)[C@@H]1O[C@H]1C(F)F,0.000
O=[N+]([O-])[C@@H]1C[C@H]1C(F)F,2.744

**C11H9F3O2**

isomer,relative enthalpy (eV)
O=C[C@@H](/C=C/C(F)(F)F)Oc1ccccc1,0.000
O=C[C@@H](/C=C\C(F)(F)F)Oc1ccccc1,0.145

**C8H13NO3**

isomer,relative enthalpy (eV)
C=C[C@@H](NC(C)=O)O/C=C/OC,0.000
C=C[C@@H](NC(C)=O)O/C=C\OC,0.008